## Calculated electron affinities of radicals (isolated molecules, 298.15 K, ±0.02 eV)

radical,anion,electron affinity (eV)
COc1cc(C[NH])ccc1S,COc1cc(C[NH-])ccc1S,1.212
[CH2]C(=O)Nc1ccc(Br)cc1OC,[CH2-]C(=O)Nc1ccc(Br)cc1OC,1.998
COc1cc(CN)ccc1[S],COc1cc(CN)ccc1[S-],2.368
[CH2]C(=O)Nc1cc(C(=O)OC)ccc1[N+](=O)[O-],[CH2-]C(=O)Nc1cc(C(=O)OC)ccc1[N+](=O)[O-],2.541
COc1cc(Br)ccc1[N]C(C)=O,COc1cc(Br)ccc1[N-]C(C)=O,2.682
COC(=O)c1ccc([N+](=O)[O-])c([N]C(C)=O)c1,COC(=O)c1ccc([N+](=O)[O-])c([N-]C(C)=O)c1,3.355